Reaction enthalpies from bond strengths (computed, gas phase, 298.15 K, bond dissociation enthalpies in kJ/mol, ±2 kJ/mol)

CC(C)(C)CN(C=O)CCC#N + N -> CC(C)(C)N + CN(C=O)CCC#N; broken C-C in CC(C)(C)CN(C=O)CCC#N 341.5, N-H in N 448.6; formed C-N in CC(C)(C)N 359.0, C-H in CN(C=O)CCC#N 395.8; ΔH 790.1 - 754.8 = 35.3 kJ/mol

CC(C)(C)CN(C=O)C[SiH3] + Cl -> CC(C)(C)CN(C=O)C([SiH3])Cl + [H][H]; broken C-H in CC(C)(C)CN(C=O)C[SiH3] 362.1, Cl-H in Cl 431.1; formed C-Cl in CC(C)(C)CN(C=O)C([SiH3])Cl 300.0, H-H in [H][H] 435.4; ΔH 793.2 - 735.4 = 57.8 kJ/mol

CC(C)(C)CN(C=O)Cc1ccncc1 + N -> NCN(C=O)Cc1ccncc1 + CC(C)C; broken C-C in CC(C)(C)CN(C=O)Cc1ccncc1 338.2, N-H in N 448.6; formed C-N in NCN(C=O)Cc1ccncc1 345.2, C-H in CC(C)C 404.9; ΔH 786.8 - 750.1 = 36.7 kJ/mol

CC(C)CN(C)C=O + OO -> CC(O)CN(C)C=O + CO; broken C-C in CC(C)CN(C)C=O 371.0, O-O in OO 209.5; formed C-O in CC(O)CN(C)C=O 405.5, C-O in CO 384.1; ΔH 580.5 - 789.6 = -209.1 kJ/mol

CC(C)CN(C=O)CO + O -> OO + CC(C)CN(C)C=O; broken O-C in CC(C)CN(C=O)CO 384.3, O-H in O 496.4; formed O-O in OO 209.5, C-H in CC(C)CN(C)C=O 388.4; ΔH 880.7 - 597.9 = 282.8 kJ/mol

CC(C)CN(C=O)C[Si](C)(C)C + ClCl -> Cl + CC(C)CN(C=O)C(Cl)[Si](C)(C)C; broken H-C in CC(C)CN(C=O)C[Si](C)(C)C 362.7, Cl-Cl in ClCl 242.0; formed H-Cl in Cl 431.1, C-Cl in CC(C)CN(C=O)C(Cl)[Si](C)(C)C 305.7; ΔH 604.7 - 736.8 = -132.1 kJ/mol

CCCN(C)C=O + OO -> O + CN(C=O)CCCO; broken H-C in CCCN(C)C=O 423.8, O-O in OO 209.5; formed H-O in O 496.4, C-O in CN(C=O)CCCO 411.7; ΔH 633.3 - 908.1 = -274.8 kJ/mol